**Computed electron affinities of radicals (isolated molecules, 298.15 K, machine-learned potential, ±0.02 eV)**

| radical | anion | electron affinity (eV) |
| --- | --- | --- |
| [CH2]C(=O)CC(O)S | [CH2-]C(=O)CC(O)S | 2.588 |
| CC(=O)[CH]C(O)S | CC(=O)[CH-]C(O)S | 2.495 |
| CC(=O)CC(O)[S] | CC(=O)CC(O)[S-] | 2.675 |
| [CH2]C(=O)CC(O)S(C)=O | [CH2-]C(=O)CC(O)S(C)=O | 2.734 |
| CC(=O)[CH]C(O)S(C)=O | CC(=O)[CH-]C(O)S(C)=O | 2.723 |
| CC(=O)C[C](O)S(C)=O | CC(=O)C[C-](O)S(C)=O | 1.552 |
| [CH2]S(=O)C(O)CC(C)=O | [CH2-]S(=O)C(O)CC(C)=O | 2.309 |
| [CH2]C(=O)CC(O)[N+](=O)[O-] | [CH2-]C(=O)CC(O)[N+](=O)[O-] | 2.909 |
| CC(=O)[CH]C(O)[N+](=O)[O-] | CC(=O)[CH-]C(O)[N+](=O)[O-] | 3.124 |
| [CH2]C(=O)CC(O)c1ccc(C#N)cc1 | [CH2-]C(=O)CC(O)c1ccc(C#N)cc1 | 2.788 |
| CC(=O)[CH]C(O)c1ccc(C#N)cc1 | CC(=O)[CH-]C(O)c1ccc(C#N)cc1 | 2.762 |
| CC(=O)CC([O])c1ccc(C#N)cc1 | CC(=O)CC([O-])c1ccc(C#N)cc1 | 3.137 |